Bond dissociation enthalpies (calculated, isolated molecules, 298.15 K, some bonds left out, ±0.02 eV)

NCCOc1ccccc1:

bond	radicals formed	bond dissociation enthalpy (eV)
C-O	[CH2]CN + [O]c1ccccc1 (phenoxy radical)	2.964
C-C	[CH2]N + [CH2]Oc1ccccc1	3.540
C-N	[NH2] (amino radical) + [CH2]COc1ccccc1	3.785
C-H	N[CH]COc1ccccc1 + [H] (hydrogen atom)	3.996
C-H	NC[CH]Oc1ccccc1 + [H] (hydrogen atom)	4.190
N-H	[NH]CCOc1ccccc1 + [H] (hydrogen atom)	4.379
C-O	NCC[O] + [c]1ccccc1 (phenyl radical)	4.420
C-H	NCCOc1c[c]ccc1 + [H] (hydrogen atom)	4.873
C-H	NCCOc1[c]cccc1 + [H] (hydrogen atom)	4.884
C-H	NCCOc1cc[c]cc1 + [H] (hydrogen atom)	4.929

COC(CCCl)(OC)P(C)C:

bond	radicals formed	bond dissociation enthalpy (eV)
C-P	CO[C](CCCl)OC + C[P]C	2.791
C-P	COC(CCCl)(OC)[P]C + [CH3] (methyl radical)	3.198
C-C	CO[C](OC)P(C)C + [CH2]CCl	3.514
C-O	C[O] (methoxy radical) + CO[C](CCCl)P(C)C	3.537
C-Cl	[CH2]CC(OC)(OC)P(C)C + [Cl] (chlorine atom)	3.657
C-C	[CH2]C(OC)(OC)P(C)C + [CH2]Cl	3.747
C-H	COC([CH]CCl)(OC)P(C)C + [H] (hydrogen atom)	4.174
C-H	[CH2]OC(CCCl)(OC)P(C)C + [H] (hydrogen atom)	4.188
C-H	COC(C[CH]Cl)(OC)P(C)C + [H] (hydrogen atom)	4.202
C-H	[CH2]P(C)C(CCCl)(OC)OC + [H] (hydrogen atom)	4.267

O=C(CC1CC1)OC[N+](=O)[O-]:

bond	radicals formed	bond dissociation enthalpy (eV)
C-N	[CH2]OC(=O)CC1CC1 + O=[N+][O-]	2.568
C-O	[O]C(=O)CC1CC1 + [CH2][N+](=O)[O-]	3.806
C-H	O=C([CH]C1CC1)OC[N+](=O)[O-] + [H] (hydrogen atom)	3.895
C-C	O=[C]OC[N+](=O)[O-] + [CH2]C1CC1	4.107
C-C	[CH2]C(=O)OC[N+](=O)[O-] + [CH]1CC1	4.127
C-H	O=C(CC1CC1)O[CH][N+](=O)[O-] + [H] (hydrogen atom)	4.309
C-O	O=[C]CC1CC1 + [O]C[N+](=O)[O-]	4.312
C-H	O=C(C[C]1CC1)OC[N+](=O)[O-] + [H] (hydrogen atom)	4.648
C-H	O=C(CC1[CH]C1)OC[N+](=O)[O-] + [H] (hydrogen atom)	4.729

C#CNC(NC)Oc1conn1:

bond	radicals formed	bond dissociation enthalpy (eV)
C-N	C#C[NH] + CN[CH]Oc1conn1	3.091
C-N	C#CNC([NH])Oc1conn1 + [CH3] (methyl radical)	3.763
N-H	C#C[N]C(NC)Oc1conn1 + [H] (hydrogen atom)	3.811
C-N	C#CN[CH]Oc1conn1 + C[NH]	3.812
C-H	C#CNC(N[CH2])Oc1conn1 + [H] (hydrogen atom)	4.101
C-H	C#CN[C](NC)Oc1conn1 + [H] (hydrogen atom)	4.175
N-H	C#CNC([N]C)Oc1conn1 + [H] (hydrogen atom)	4.303
C-O	C#CNC([O])NC + [c]1conn1	4.686
C-H	[C]#CNC(NC)Oc1conn1 + [H] (hydrogen atom)	5.057
C-N	[C]#C + CNC([NH])Oc1conn1	5.168

CC(=O)C1CC(=O)N(Br)C1:

bond	radicals formed	bond dissociation enthalpy (eV)
Br-N	CC(=O)C1C[N]C(=O)C1 + [Br] (bromine atom)	2.338
C-C	C[C]=O (acetyl radical) + O=C1C[CH]CN1Br	3.513
C-C	[CH3] (methyl radical) + O=[C]C1CC(=O)N(Br)C1	3.722
C-H	CC(=O)[C]1CC(=O)N(Br)C1 + [H] (hydrogen atom)	3.854
C-H	CC(=O)C1[CH]N(Br)C(=O)C1 + [H] (hydrogen atom)	4.059
C-H	CC(=O)C1[CH]C(=O)N(Br)C1 + [H] (hydrogen atom)	4.139
C-H	[CH2]C(=O)C1CC(=O)N(Br)C1 + [H] (hydrogen atom)	4.170

C=CC=C(CC=C)C(=O)c1ccc(F)cc1:

bond	radicals formed	bond dissociation enthalpy (eV)
C-H	C=C[CH]C(=CC=C)C(=O)c1ccc(F)cc1 + [H] (hydrogen atom)	3.322
C-C	[CH2]C(=CC=C)C(=O)c1ccc(F)cc1 + [CH]=C (vinyl radical)	3.624
C-C	C=CC=[C]C(=O)c1ccc(F)cc1 + [CH2]C=C (allyl radical)	3.662
C-C	C=CC=[C]CC=C + O=[C]c1ccc(F)cc1	4.083
C-C	C=CC=C([C]=O)CC=C + Fc1cc[c]cc1	4.211
C-H	C=C[C]=C(CC=C)C(=O)c1ccc(F)cc1 + [H] (hydrogen atom)	4.376
C-H	C=[C]CC(=CC=C)C(=O)c1ccc(F)cc1 + [H] (hydrogen atom)	4.671
C-H	C=[C]C=C(CC=C)C(=O)c1ccc(F)cc1 + [H] (hydrogen atom)	4.709
C-H	[CH]=CCC(=CC=C)C(=O)c1ccc(F)cc1 + [H] (hydrogen atom)	4.846
C-H	[CH]=CC=C(CC=C)C(=O)c1ccc(F)cc1 + [H] (hydrogen atom)	4.855
C-H	C=CC=C(CC=C)C(=O)c1[c]cc(F)cc1 + [H] (hydrogen atom)	4.858
C-H	C=CC=C(CC=C)C(=O)c1c[c]c(F)cc1 + [H] (hydrogen atom)	5.000
C-C	[CH]=C (vinyl radical) + [CH]=C(CC=C)C(=O)c1ccc(F)cc1	5.024
C-F	C=CC=C(CC=C)C(=O)c1cc[c]cc1 + [F] (fluorine atom)	5.493

CN(C)c1nc2ccccc2[nH]1:

bond	radicals formed	bond dissociation enthalpy (eV)
C-N	[CH3] (methyl radical) + C[N]c1nc2ccccc2[nH]1	2.952
N-H	CN(C)C1=Nc2ccccc2[N]1 + [H] (hydrogen atom)	3.602
C-H	[CH2]N(C)c1nc2ccccc2[nH]1 + [H] (hydrogen atom)	3.953
C-N	C[N]C + [c]1nc2ccccc2[nH]1	4.509
C-H	CN(C)c1nc2c[c]ccc2[nH]1 + [H] (hydrogen atom)	4.895
C-H	CN(C)c1nc2cc[c]cc2[nH]1 + [H] (hydrogen atom)	4.908
C-H	CN(C)c1nc2ccc[c]c2[nH]1 + [H] (hydrogen atom)	4.909
C-H	CN(C)c1nc2[c]cccc2[nH]1 + [H] (hydrogen atom)	4.957

C=CCC=COC(C=C)c1ccc(F)cc1:

bond	radicals formed	bond dissociation enthalpy (eV)
C-O	C=CCC=C[O] + C=C[CH]c1ccc(F)cc1	1.802
C-H	C=C[CH]C=COC(C=C)c1ccc(F)cc1 + [H] (hydrogen atom)	3.341
C-H	C=CCC=CO[C](C=C)c1ccc(F)cc1 + [H] (hydrogen atom)	3.450
C-C	[CH]=C (vinyl radical) + [CH2]C=COC(C=C)c1ccc(F)cc1	3.687
C-C	C=CCC=CO[CH]c1ccc(F)cc1 + [CH]=C (vinyl radical)	3.772
C-C	[CH2]C=C (allyl radical) + [CH]=COC(C=C)c1ccc(F)cc1	3.787
C-C	C=C[CH]OC=CCC=C + Fc1cc[c]cc1	3.789
C-O	[CH]=CCC=C + C=CC([O])c1ccc(F)cc1	4.430
C-H	C=[C]CC=COC(C=C)c1ccc(F)cc1 + [H] (hydrogen atom)	4.680
C-H	C=CCC=[C]OC(C=C)c1ccc(F)cc1 + [H] (hydrogen atom)	4.697
C-H	C=CC[C]=COC(C=C)c1ccc(F)cc1 + [H] (hydrogen atom)	4.729
C-H	C=[C]C(OC=CCC=C)c1ccc(F)cc1 + [H] (hydrogen atom)	4.760
C-H	[CH]=CCC=COC(C=C)c1ccc(F)cc1 + [H] (hydrogen atom)	4.834
C-H	[CH]=CC(OC=CCC=C)c1ccc(F)cc1 + [H] (hydrogen atom)	4.850
C-H	C=CCC=COC(C=C)c1[c]cc(F)cc1 + [H] (hydrogen atom)	4.895
C-H	C=CCC=COC(C=C)c1c[c]c(F)cc1 + [H] (hydrogen atom)	4.997
C-F	C=CCC=COC(C=C)c1cc[c]cc1 + [F] (fluorine atom)	5.488